**Proton affinities, calculated (gas phase, 298.15 K, machine-learned potential, ±0.5 kcal/mol)**

**COc1nccc(C(F)(F)F)n1**

ion formed: atom; proton affinity (kcal/mol)
COc1nc(C(F)(F)F)cc[nH+]1: N; 211.3
COc1nccc(C(F)(F)F)[nH+]1: N; 209.7
C[OH+]c1nccc(C(F)(F)F)n1: O; 178.7

**CS(=O)(=O)C=S**

CS(=O)(=[OH+])C=S: O; 185.5
CS(=O)(=O)C=[SH+]: S; 179.4

**O=CC(NC(=O)c1ccccc1)C1CC1**

O=CC(NC(=[OH+])c1ccccc1)C1CC1: O; 217.7

**COc1nc(N(C)C)c[nH]1**

COc1[nH]cc(N(C)C)[nH+]1: N; 229.9
COc1nc([NH+](C)C)c[nH]1: N; 229.0
C[OH+]c1nc(N(C)C)c[nH]1: O; 180.3